Calculated electron affinities of radicals (isolated molecules, 298.15 K, from a machine-learned potential, ±3 kJ/mol)

radical	anion	electron affinity (kJ/mol)
CCC1(C(=O)[C]2OCCC2C)CCCNCS1	CCC1(C(=O)[C-]2OCCC2C)CCCNCS1	137